**Enthalpies of isomers, calculated (isolated molecules, 298.15 K)**

C17H27N3O3S (±1 kcal/mol):

isomer	ΔH relative to the lowest isomer listed (kcal/mol)
CC(C)c1nc(C[C@H](CC2CCNCC2)SCC(=O)O)cnc1O	0.0
Cc1ncccc1CCC[C@H]1N[C@H]2OCCC[C@@H]2C[C@@H]1S(N)(=O)=O	15.3
COC(=O)[C@]12C[C@@](N(C)c3ncno3)(C(C)(C)C)CC[C@H]1CCS2	37.5
O=S(=O)(N[C@H]1CC[C@H](CCO)[C@H]2CCNNC[C@@H]21)c1ccccc1	49.9
C=C[C@](CN)(c1conc1CCO)[C@]12CCOCC[C@H]1SCNC2	103.2

C6H12FNSi (±0.4 kcal/mol):

isomer	ΔH relative to the lowest isomer listed (kcal/mol)
C[Si](C)(C)[C@H](F)CC#N	0.0
C[Si](C)(C)/C=C/C=N/F	48.6
C=C[C@H](CF)N/C=C/[SiH3]	50.3

C16H26FN3O2S (±0.3 kcal/mol):

isomer	ΔH relative to the lowest isomer listed (kcal/mol)
CC[C@H](C(=O)[C@H]1CC[C@H]2N[C@H](F)C[C@@]2(C(N)=O)C1)[C@H]1CNSC1	0.0
CC[C@H](C(=O)[C@H]1CC[C@H]2N[C@H](F)C[C@@]2(C(N)=O)C1)[C@@H]1CNSC1	1.3
CC[C@H](C(=O)[C@H]1CC[C@H]2N[C@@H](F)C[C@@]2(C(N)=O)C1)[C@@H]1CNSC1	3.0
CC[C@H](C(=O)[C@H]1CC[C@H]2N[C@H](F)C[C@]2(C(N)=O)C1)[C@H]1CNSC1	8.0

C6H8BFO2 (±0.2 kcal/mol):

isomer	ΔH relative to the lowest isomer listed (kcal/mol)
OB(O)[C@@H]1C=C[C@H](F)C=C1	0.0
OB(O)[C@@H]1C=C[C@@H](F)C=C1	2.0

C7H16O3S (±0.2 kcal/mol):

isomer	ΔH relative to the lowest isomer listed (kcal/mol)
CC(C)[C@H](O)[C@H](O)C[S@@](C)=O	0.0
CC(C)[C@H](O)[C@H](O)C[S@](C)=O	0.3
CC(C)[C@H](O)[C@@H](O)C[S@](C)=O	0.6
CC(C)[C@H](O)[C@@H](O)C[S@@](C)=O	1.0

C8H16N2O (±0.2 kcal/mol):

isomer	ΔH relative to the lowest isomer listed (kcal/mol)
C=C[C@H](COC)N/C=C\CN	0.0
C=C[C@H](COC)N/C=C/CN	0.6

C10H12N2O4S (±0.3 kcal/mol):

isomer	ΔH relative to the lowest isomer listed (kcal/mol)
C[C@]1(C=O)C[C@@H]1[C@H](SCc1cnno1)C(=O)O	0.0
C[C@]1(C=O)C[C@H]1[C@@H](SCc1cnno1)C(=O)O	0.2
C[C@]1(C=O)C[C@H]1[C@H](SCc1cnno1)C(=O)O	0.3
C[C@]1(C=O)C[C@@H]1[C@@H](SCc1cnno1)C(=O)O	0.6

C8H14O2 (±0.2 kcal/mol):

isomer	ΔH relative to the lowest isomer listed (kcal/mol)
CO/C=C(\O)CC1CCC1	0.0
CO/C=C(/O)CC1CCC1	4.3